Computed electron affinities of radicals (gas phase, 298.15 K, from a machine-learned potential, ±2 kJ/mol)

radical	anion	electron affinity (kJ/mol)
[O]CC=CC(=O)Cc1ccccc1	O=C(C=CC[O-])Cc1ccccc1	233
O=C([CH]F)C=CCO	O=C(C=CCO)[CH-]F	236
O=C(C=CC(O)c1ccc(Cl)cc1)[C]1CCC1	O=C(C=CC(O)c1ccc(Cl)cc1)[C-]1CCC1	240
O=C(C=CC(O)c1ccncc1)[C]1CO1	O=C(C=CC(O)c1ccncc1)[C-]1CO1	242
[O]CC=CC(=O)CF	O=C(C=CC[O-])CF	243
O=C([CH]F)C=CC(O)c1ccccc1	O=C(C=CC(O)c1ccccc1)[CH-]F	244
[O]CC=CC(=O)c1ccc(Cl)cc1	O=C(C=CC[O-])c1ccc(Cl)cc1	247
O=C([CH]c1ccccc1)C=CCO	O=C(C=CCO)[CH-]c1ccccc1	257
O=C([CH]Cl)C=CC(O)c1ccc([N+](=O)[O-])cc1	O=C(C=CC(O)c1ccc([N+](=O)[O-])cc1)[CH-]Cl	261
[O]CC=CC(=O)C(F)(F)F	O=C(C=CC[O-])C(F)(F)F	263
[O]CC=CC(=O)OC(F)(F)F	O=C(C=CC[O-])OC(F)(F)F	264
O=C([CH]O)C=CC(O)[N+](=O)[O-]	O=C(C=CC(O)[N+](=O)[O-])[CH-]O	274
[O]C(C=CC(=O)CF)c1ccccc1	O=C(C=CC([O-])c1ccccc1)CF	283
[O]C(C=CC(=O)C1CCC1)c1ccc(Cl)cc1	O=C(C=CC([O-])c1ccc(Cl)cc1)C1CCC1	292
[O]C(C=CC(=O)C1CO1)c1ccncc1	O=C(C=CC([O-])c1ccncc1)C1CO1	295
[O]CC(=O)C=CC(O)[N+](=O)[O-]	O=C(C=CC(O)[N+](=O)[O-])C[O-]	304
[O]C(C=CC(=O)C(F)(F)F)c1cccs1	O=C(C=CC([O-])c1cccs1)C(F)(F)F	304
[O]C(C=CC(=O)B(O)O)c1ccncc1	O=C(C=CC([O-])c1ccncc1)B(O)O	318
[O]C(C=CC(=O)CCl)c1ccc([N+](=O)[O-])cc1	O=C(C=CC([O-])c1ccc([N+](=O)[O-])cc1)CCl	330
[O]B(O)C(=O)C=CC(O)c1ccncc1	O=C(C=CC(O)c1ccncc1)B([O-])O	338